Isomers (computed, isolated molecules, 298.15 K)

C10H13N3O2 (±0.011 eV):

| isomer | ΔH relative to the lowest isomer listed (eV) |
| --- | --- |
| O=C(c1nc[nH]n1)[C@@H]1CC[C@H]2OCC[C@@H]21 | 0.552 |
| O=C(c1nc[nH]n1)[C@@H]1CC[C@@H]2OCC[C@H]21 | 0.534 |
| O=C(c1nc[nH]n1)[C@@H]1CC[C@@H]2OCC[C@@H]21 | 0.017 |
| O=C(c1nc[nH]n1)[C@@H]1CC[C@H]2OCC[C@H]21 | 0.000 |

C7H13ClO2 (±0.009 eV):

| isomer | ΔH relative to the lowest isomer listed (eV) |
| --- | --- |
| COO[C@@H]1CCC[C@H](Cl)C1 | 0.014 |
| COO[C@@H]1CCC[C@@H](Cl)C1 | 0.000 |

C6H9N5O3S (±0.011 eV):

| isomer | ΔH relative to the lowest isomer listed (eV) |
| --- | --- |
| CCOC(=O)Nc1cn(/C(S)=N\O)nn1 | 0.189 |
| CCOC(=O)Nc1cn(/C(S)=N/O)nn1 | 0.000 |

C6H7F3O (±0.02 eV):

| isomer | ΔH relative to the lowest isomer listed (eV) |
| --- | --- |
| COCC=C=CC(F)(F)F | 1.531 |
| COCC#CCC(F)(F)F | 1.481 |
| CCC1=C[C@@H]1OC(F)(F)F | 1.414 |
| CC#C[C@@H](O)CC(F)(F)F | 0.862 |
| C#CC[C@@H](O)CC(F)(F)F | 0.835 |
| C=C[C@@H]1C[C@H]1OC(F)(F)F | 0.800 |
| C=C(/C=C/C)OC(F)(F)F | 0.230 |
| O=C(CC(F)(F)F)C1CC1 | 0.000 |

C8H7FO3 (±0.01 eV):

| isomer | ΔH relative to the lowest isomer listed (eV) |
| --- | --- |
| O=C1OC[C@@H](F)[C@H]1c1ccco1 | 0.018 |
| O=C1OC[C@@H](F)[C@@H]1c1ccco1 | 0.000 |

C7H15NO3 (±0.02 eV):

| isomer | ΔH relative to the lowest isomer listed (eV) |
| --- | --- |
| CC(C)(C)C[C@@H](O)CON=O | 2.258 |
| COCCOC(=O)CN(C)C | 0.753 |
| COCCC(=O)OCN(C)C | 0.465 |
| COCC[C@@H](C)OC(=O)CN | 0.000 |

C9H8N2O (±0.02 eV):

| isomer | ΔH relative to the lowest isomer listed (eV) |
| --- | --- |
| C=Cc1nccc(C#COC)n1 | 2.196 |
| CC#Cc1ccnc([C@@H]2CO2)n1 | 1.961 |
| NC(=O)C1=C[C@@H]1c1ccncc1 | 1.028 |
| CC#Cc1cccnc1C(N)=O | 0.000 |

C6H10N2O2 (±0.009 eV):

| isomer | ΔH relative to the lowest isomer listed (eV) |
| --- | --- |
| CC(=O)C/C=N\CC(N)=O | 0.089 |
| CC(=O)C/C=N/CC(N)=O | 0.000 |